**Effects of one substituent, computed (gas phase, 298.15 K, ±1.7 kJ/mol)**

**Bond dissociation enthalpy**

substituent: molecule; product; bond dissociation enthalpy (kJ/mol)
mercapto: NCPS; NC[P]S + [H]; 321.8
hydroxy: NCPO; NC[P]O + [H]; 323.5
4-aminophenyl: NCPc1ccc(N)cc1; NC[P]c1ccc(N)cc1 + [H]; 325.5
isopropenyl: C=C(C)PCN; C=C(C)[P]CN + [H]; 328.6
methyl: CPCN; C[P]CN + [H]; 338.1

substituent: molecule; product; bond dissociation enthalpy (kJ/mol)
H: CC(C)CBr; [CH2]C(C)CBr + [H]; 426.1
aminomethyl: CC(C)(CN)CBr; [CH2]C(C)(CN)CBr + [H]; 427.5
methoxycarbonyl: COC(=O)C(C)(C)CBr; [CH2]C(C)(CBr)C(=O)OC + [H]; 429.4
vinyl: C=CC(C)(C)CBr; [CH2]C(C)(C=C)CBr + [H]; 429.7
cyano: CC(C)(C#N)CBr; [CH2]C(C)(C#N)CBr + [H]; 434.2

**Proton affinity**

substituent: molecule; product; proton affinity (kJ/mol)
trifluoromethyl: COC(=O)N1CCN(C(F)(F)F)CC1; COC(=O)N1CC[NH+](C(F)(F)F)CC1; 848.0
mercapto: COC(=O)N1CCN(S)CC1; COC(=O)N1CC[NH+](S)CC1; 887.7
methylthio: COC(=O)N1CCN(SC)CC1; COC(=O)N1CC[NH+](SC)CC1; 911.1
hydroxymethyl: COC(=O)N1CCN(CO)CC1; COC(=O)N1CC[NH+](CO)CC1; 933.7
benzyl: COC(=O)N1CCN(Cc2ccccc2)CC1; COC(=O)N1CC[NH+](Cc2ccccc2)CC1; 962.7